## Tautomeric equilibria, calculated (gas phase, 298.15 K, ±2 kJ/mol)

tautomer A,tautomer B,ΔH (A to B) (kJ/mol),ΔG (A to B) (kJ/mol)
N=C(CO)C(O)NCC(N)=O,NC(=O)CNC(=O)C(N)CO,-93,-95
NC(O)=CNC(=O)C(N)CO,NC(=O)CNC(=O)C(N)CO,-91,-89
NC(O)=CN=C(O)C(N)CO,NC(=O)CNC(=O)C(N)CO,-130,-129
NC(O)=CNC(O)C(N)C=O,NC(=O)CNC(=O)C(N)CO,-172,-167
N=C(O)CNC(O)C(N)=Cc1ccccc1,NC(=O)CNC(=O)C(N)Cc1ccccc1,-155,-153
NC(=O)CNC(O)C(N)=Cc1ccccc1,NC(=O)CNC(=O)C(N)Cc1ccccc1,-103,-102
N=C(Cc1ccccc1)C(O)NCC(N)=O,NC(=O)CNC(=O)C(N)Cc1ccccc1,-98,-93
NC(O)=CNC(O)C(N)=Cc1ccccc1,NC(=O)CNC(=O)C(N)Cc1ccccc1,-200,-199